Reaction enthalpies from bond strengths (computed, isolated molecules, 298.15 K, bond dissociation enthalpies in kJ/mol, machine-learned potential, ±3 kJ/mol)

COC(=O)CC(=O)Nc1cccc(OC(C)=O)c1 + OO (hydrogen peroxide) -> CC(=O)OO (peracetic acid) + COC(=O)CC(=O)Nc1cccc(O)c1
Broken: O-C in COC(=O)CC(=O)Nc1cccc(OC(C)=O)c1 417.9, O-O in OO (hydrogen peroxide) 209.5
Formed: O-O in CC(=O)OO (peracetic acid) 191.6, C-O in COC(=O)CC(=O)Nc1cccc(O)c1 469.4
ΔH = 627.4 - 661.0 = -33.6 kJ/mol